## Proton affinities of CC(C)c1ccc2ccc(O)nc2c1, computed (gas phase, 298.15 K, machine-learned potential, ±0.03 eV)

ion formed	atom	proton affinity (eV)
CC(C)c1ccc2ccc(O)[nH+]c2c1	N	9.826
CC(C)c1ccc2ccc([OH2+])nc2c1	O	7.853